A distorted molecule, calculated positions (Å) and forces (eV/Å, ±0.009). Atoms in the order of the SMILES, hydrogens last

N#C[C@@H]([SiH3])CC(N)=O

Energy above the relaxed shape: 1.685 eV

16
positions, forces
N 2.274 -1.695 0.968 2.461 -2.311 -0.205
C 1.510 -0.865 1.055 -3.219 2.355 0.094
C 0.422 0.109 1.091 1.340 2.230 -1.470
Si 1.097 1.944 0.233 -2.500 -2.623 2.976
C -0.874 -0.315 0.521 1.033 -5.505 -3.611
C -0.802 -0.400 -1.131 4.201 1.224 -0.067
N -1.301 -1.515 -1.730 -0.528 0.380 -0.341
O 0.030 0.389 -1.726 -3.288 -2.061 1.698
H 0.182 0.387 2.078 0.309 0.373 1.441
H 2.055 1.668 -0.709 1.481 0.033 -1.552
H -0.172 2.608 0.045 -0.232 0.478 -0.632
H 1.552 2.429 1.528 0.691 0.578 0.084
H -1.698 0.230 0.733 -2.248 2.166 1.080
H -1.110 -1.424 0.870 0.278 2.029 -0.661
H -1.254 -1.658 -2.773 -0.034 0.337 2.036
H -1.821 -2.146 -1.117 0.257 0.314 -0.873

Bond to hydrogen, length, relaxed length, force on H away from its neighbour:
C3–H9 1.053 1.091 1.379
Si4–H10 1.372 1.464 2.094
Si4–H11 1.445 1.471 0.506
Si4–H12 1.456 1.481 0.483
C5–H13 1.010 1.091 3.228
C5–H14 1.186 1.091 -2.147
N7–H15 1.054 1.004 -2.062
N7–H16 1.022 1.001 -0.848